Bond dissociation enthalpies (computed, gas phase, 298.15 K, machine-learned potential, ±1.9 kJ/mol)

O=S(=O)(O)OCS:

| bond | radicals formed | bond dissociation enthalpy (kJ/mol) |
| --- | --- | --- |
| O-H | [O]S(=O)(=O)OCS + [H] | 466 |
| C-H | O=S(=O)(O)O[CH]S + [H] | 413 |
| O-S | O=[S](=O)OCS + [OH] | 394 |
| S-H | O=S(=O)(O)OC[S] + [H] | 367 |
| C-O | [O]S(=O)(=O)O + [CH2]S | 351 |
| O-S | O=[S](=O)O + [O]CS | 350 |
| C-S | [CH2]OS(=O)(=O)O + [SH] | 320 |

COC(=O)C=C[N+](=O)[O-]:

| bond | radicals formed | bond dissociation enthalpy (kJ/mol) |
| --- | --- | --- |
| C-H | COC(=O)C=[C][N+](=O)[O-] + [H] | 496 |
| C-H | COC(=O)[C]=C[N+](=O)[O-] + [H] | 479 |
| C-C | CO[C]=O + [CH]=C[N+](=O)[O-] | 441 |
| C-H | [CH2]OC(=O)C=C[N+](=O)[O-] + [H] | 417 |
| C-O | C[O] + O=[C]C=C[N+](=O)[O-] | 389 |
| C-O | [CH3] + [O]C(=O)C=C[N+](=O)[O-] | 379 |
| C-N | [CH]=CC(=O)OC + O=[N+][O-] | 291 |

FC(F)(F)C=CCBr:

| bond | radicals formed | bond dissociation enthalpy (kJ/mol) |
| --- | --- | --- |
| C-H | FC(F)(F)[C]=CCBr + [H] | 478 |
| C-F | [F] + F[C](F)C=CCBr | 478 |
| C-C | F[C](F)F + [CH]=CCBr | 457 |
| C-H | FC(F)(F)C=[C]CBr + [H] | 453 |
| C-C | [CH]=CC(F)(F)F + [CH2]Br | 426 |
| C-H | FC(F)(F)C=C[CH]Br + [H] | 357 |
| C-Br | [CH2]C=CC(F)(F)F + [Br] | 232 |